Computed positions (Å), relaxed molecules. Atoms in the order of the SMILES, hydrogens last

# N[C@H](COc1ccccc1)C(F)F

N1: at (-2.086, -1.666, -1.619)
C2: at (-1.079, -0.790, -2.187)
C3: at (0.079, -0.655, -1.225)
O4: at (-0.438, -0.052, -0.047)
C5: at (0.434, 0.182, 0.976)
C6: at (1.778, -0.172, 0.950)
C7: at (2.579, 0.120, 2.053)
C8: at (2.055, 0.755, 3.167)
C9: at (0.705, 1.103, 3.181)
C10: at (-0.105, 0.818, 2.094)
C11: at (-1.625, 0.576, -2.562)
F12: at (-0.658, 1.312, -3.172)
F13: at (-2.633, 0.424, -3.463)
H14: at (-2.383, -1.314, -0.718)
H15: at (-2.898, -1.715, -2.219)
H16: at (-0.701, -1.235, -3.110)
H17: at (0.476, -1.646, -1.001)
H18: at (0.865, -0.031, -1.653)
H19: at (2.210, -0.666, 0.094)
H20: at (3.624, -0.155, 2.030)
H21: at (2.684, 0.979, 4.016)
H22: at (0.281, 1.599, 4.043)
H23: at (-1.153, 1.083, 2.087)
H24: at (-2.007, 1.142, -1.715)

Aromatic bonds: C5:C6, C5:C10, C6:C7, C7:C8, C8:C9, C9:C10

Angles: N1–C2–C3 110°, N1–C2–C11 113°, C3–C2–C11 111°, C2–C3–O4 107°, C3–O4–C5 118°, O4–C5–C6 124°, O4–C5–C10 116°, C6–C5–C10 120°, C5–C6–C7 119°, C6–C7–C8 121°, C7–C8–C9 119°, C8–C9–C10 120°, C5–C10–C9 120°, C2–C11–F12 110°, C2–C11–F13 109°, F12–C11–F13 107°

# C=C[C@H]1O[C@@H]1c1ccc(C(F)(F)F)cc1

C1: at (-0.674, 2.511, -3.936)
C2: at (0.075, 2.547, -2.835)
C3: at (-0.312, 1.884, -1.572)
O4: at (-1.559, 1.195, -1.561)
C5: at (-0.373, 0.412, -1.455)
C6: at (-0.138, -0.277, -0.163)
C7: at (0.800, -1.306, -0.090)
C8: at (1.054, -1.939, 1.117)
C9: at (0.362, -1.546, 2.259)
C10: at (0.660, -2.245, 3.551)
F11: at (1.933, -2.059, 3.930)
F12: at (-0.116, -1.820, 4.551)
F13: at (0.484, -3.570, 3.446)
C14: at (-0.582, -0.529, 2.195)
C15: at (-0.830, 0.104, 0.983)
H16: at (-1.624, 1.995, -3.938)
H17: at (-0.355, 3.001, -4.843)
H18: at (1.018, 3.078, -2.822)
H19: at (-0.101, 2.425, -0.654)
H20: at (-0.134, -0.154, -2.349)
H21: at (1.329, -1.616, -0.982)
H22: at (1.780, -2.737, 1.174)
H23: at (-1.122, -0.238, 3.082)
H24: at (-1.575, 0.885, 0.914)

Double bond: C1=C2
Aromatic bonds: C6:C7, C6:C15, C7:C8, C8:C9, C9:C14, C14:C15

Angles: C1–C2–C3 123°, C2–C3–O4 117°, C2–C3–C5 122°, O4–C3–C5 59°, C3–O4–C5 62°, C3–C5–O4 59°, C3–C5–C6 122°, O4–C5–C6 117°, C5–C6–C7 120°, C5–C6–C15 121°, C7–C6–C15 120°, C6–C7–C8 120°, C7–C8–C9 120°, C8–C9–C10 118°, C8–C9–C14 120°, C10–C9–C14 121°, C9–C10–F11 112°, C9–C10–F12 112°, C9–C10–F13 112°, F11–C10–F12 107°, F11–C10–F13 106°, F12–C10–F13 107°, C9–C14–C15 120°, C6–C15–C14 120°

# CC(C)C/C(O)=C\c1ccncc1

C1: at (-0.240, 1.573, -1.898)
C2: at (-1.402, 0.591, -1.816)
C3: at (-2.710, 1.320, -1.540)
C4: at (-1.160, -0.452, -0.717)
C5: at (0.072, -1.264, -0.948)
O6: at (0.044, -1.844, -2.185)
C7: at (1.129, -1.405, -0.133)
C8: at (1.285, -0.850, 1.215)
C9: at (2.519, -0.328, 1.612)
C10: at (2.670, 0.187, 2.890)
N11: at (1.695, 0.218, 3.803)
C12: at (0.523, -0.302, 3.430)
C13: at (0.272, -0.846, 2.178)
H14: at (-0.417, 2.315, -2.677)
H15: at (0.698, 1.066, -2.119)
H16: at (-0.121, 2.102, -0.950)
H17: at (-1.485, 0.067, -2.769)
H18: at (-3.551, 0.627, -1.511)
H19: at (-2.665, 1.837, -0.580)
H20: at (-2.911, 2.064, -2.310)
H21: at (-2.019, -1.126, -0.668)
H22: at (-1.082, 0.059, 0.241)
H23: at (0.842, -2.365, -2.304)
H24: at (1.988, -1.953, -0.514)
H25: at (3.352, -0.314, 0.923)
H26: at (3.623, 0.599, 3.199)
H27: at (-0.259, -0.293, 4.179)
H28: at (-0.692, -1.284, 1.967)

Double bond: C5=C7
Aromatic bonds: C8:C9, C8:C13, C9:C10, C10:N11, N11:C12, C12:C13

Angles: C1–C2–C3 111°, C1–C2–C4 111°, C3–C2–C4 109°, C2–C4–C5 113°, C4–C5–O6 111°, C4–C5–C7 128°, O6–C5–C7 121°, C5–C7–C8 127°, C7–C8–C9 120°, C7–C8–C13 124°, C9–C8–C13 116°, C8–C9–C10 120°, C9–C10–N11 124°, C10–N11–C12 116°, N11–C12–C13 124°, C8–C13–C12 119°

# N[C@](O)(F)Cc1ccc(Cl)cc1

N1: at (3.086, -0.595, 1.309)
C2: at (1.707, -0.371, 1.115)
O3: at (1.394, 0.801, 1.764)
F4: at (0.935, -1.395, 1.711)
C5: at (1.336, -0.373, -0.366)
C6: at (-0.110, -0.036, -0.594)
C7: at (-1.100, -1.016, -0.514)
C8: at (-2.440, -0.695, -0.687)
C9: at (-2.793, 0.625, -0.939)
Cl10: at (-4.462, 1.032, -1.155)
C11: at (-1.831, 1.620, -1.023)
C12: at (-0.493, 1.280, -0.851)
H13: at (3.307, -0.510, 2.292)
H14: at (3.344, -1.516, 0.989)
H15: at (0.453, 0.959, 1.644)
H16: at (1.982, 0.355, -0.853)
H17: at (1.570, -1.359, -0.768)
H18: at (-0.821, -2.039, -0.306)
H19: at (-3.205, -1.453, -0.624)
H20: at (-2.124, 2.639, -1.224)
H21: at (0.264, 2.051, -0.920)

Aromatic bonds: C6:C7, C6:C12, C7:C8, C8:C9, C9:C11, C11:C12

Angles: N1–C2–O3 107°, N1–C2–F4 111°, N1–C2–C5 112°, O3–C2–F4 107°, O3–C2–C5 114°, F4–C2–C5 106°, C2–C5–C6 112°, C5–C6–C7 121°, C5–C6–C12 120°, C7–C6–C12 119°, C6–C7–C8 121°, C7–C8–C9 119°, C8–C9–Cl10 119°, C8–C9–C11 121°, Cl10–C9–C11 120°, C9–C11–C12 119°, C6–C12–C11 121°